**Proton affinities of CC(=O)CC(C)N=O (computed, isolated molecules, 298.15 K, ±0.02 eV)**

ion formed	atom	proton affinity (eV)
CC(=[OH+])CC(C)N=O	O	8.831